**Conformers (computed, isolated molecules, atoms numbered as in the SMILES, hydrogens last, ±0.004 eV)**

**CP(C)[C@H]1CCO[C@H]1C(=O)Nc1cccc2[nH]ncc12**

conformer: shape | ΔE (eV)
1: C1-P2-C4-C5 164°; O7-C8-C9-O10 -165°; C8-C9-N11-C12 -180°; C9-N11-C12-C13 -9°; hydrogen bond N11-H···O7 2.03 Å | 0.000
2: C1-P2-C4-C5 71°; O7-C8-C9-O10 -162°; C8-C9-N11-C12 173°; C9-N11-C12-C13 5°; hydrogen bond N11-H···O7 2.06 Å | 0.013

**CP(C)[C@H]1CCO[C@@H]1C(=O)Nc1cccc2[nH]ncc12**

1: C1-P2-C4-C5 68°; O7-C8-C9-O10 -171°; C8-C9-N11-C12 179°; C9-N11-C12-C13 0°; hydrogen bond N11-H···O7 2.05 Å | 0.000
2: C1-P2-C4-C5 177°; O7-C8-C9-O10 177°; C8-C9-N11-C12 180°; C9-N11-C12-C13 2°; hydrogen bond N11-H···O7 2.01 Å | 0.014
3: C1-P2-C4-C5 177°; O7-C8-C9-O10 175°; C8-C9-N11-C12 -178°; C9-N11-C12-C13 -1°; hydrogen bond N11-H···O7 2.01 Å | 0.015
4: C1-P2-C4-C5 -71°; O7-C8-C9-O10 -169°; C8-C9-N11-C12 179°; C9-N11-C12-C13 2°; hydrogen bond N11-H···O7 2.06 Å | 0.041

**CC(C)N(O)[C@H]1CCCN1P(C)C**

1: C1-C2-N4-O5 170°; C2-N4-O5-H21 145°; C2-N4-C6-C7 66°; C9-N10-P11-C12 66° | 0.000
2: C1-C2-N4-O5 172°; C2-N4-O5-H21 152°; C2-N4-C6-C7 57°; C9-N10-P11-C12 162° | 0.005
3: C1-C2-N4-O5 -73°; C2-N4-O5-H21 133°; C2-N4-C6-C7 74°; C9-N10-P11-C12 158° | 0.076
4: C1-C2-N4-O5 -169°; C2-N4-O5-H21 135°; C2-N4-C6-C7 80°; C9-N10-P11-C12 143° | 0.086
5: C1-C2-N4-O5 66°; C2-N4-O5-H21 167°; C2-N4-C6-C7 88°; C9-N10-P11-C12 -95° | 0.118